# Calculated tautomeric equilibria (gas phase, 298.15 K, ±0.02 eV)

tautomer A	tautomer B	ΔH (A to B) (eV)	ΔG (A to B) (eV)	B at equilibrium (%)
CCNC(=O)c1cccc(C(=O)OC)c1	CCN=C(O)c1cccc(C(=O)OC)c1	0.605	0.610	<1
CC(=O)CSSCS(C)(=O)=O	C=C(O)CSSCS(C)(=O)=O	0.452	0.485	<1
CC(=O)CSSCS(C)(=O)=O	CC(O)=CSSCS(C)(=O)=O	0.197	0.206	<1
O=C1OCC(F)C1Oc1ccccc1	OC1=C(Oc2ccccc2)C(F)CO1	0.859	0.847	<1